A molecule relaxed and distorted: computed positions (Å); atoms in the order of the SMILES, hydrogens last

## C=CCO/C=C\CCl

Relaxed:
{"atoms": ["C", "C", "C", "O", "C", "C", "C", "Cl", "H", "H", "H", "H", "H", "H", "H", "H", "H"],
 "positions": [[-1.451, 1.55, -0.543], [-0.658, 2.131, 0.354], [0.325, 1.405, 1.219], [0.388, 0.014, 0.95], [1.084, -0.313, -0.168], [0.987, -1.519, -0.731], [0.074, -2.569, -0.221], [-1.398, -2.703, -1.264], [-2.139, 2.138, -1.132], [-1.434, 0.482, -0.709], [-0.696, 3.205, 0.505], [0.042, 1.489, 2.267], [1.322, 1.847, 1.111], [1.734, 0.458, -0.565], [1.577, -1.719, -1.612], [-0.284, -2.341, 0.776], [0.528, -3.555, -0.238]]}

4603 meV higher:
{"atoms": ["C", "C", "C", "O", "C", "C", "C", "Cl", "H", "H", "H", "H", "H", "H", "H", "H", "H"],
 "positions": [[-1.538, 1.506, -0.587], [-0.502, 2.224, 0.367], [0.217, 1.475, 1.098], [0.253, -0.002, 0.86], [1.171, -0.207, -0.112], [0.949, -1.433, -0.684], [0.05, -2.787, -0.17], [-1.416, -2.779, -1.437], [-2.191, 2.205, -1.251], [-1.379, 0.352, -0.59], [-0.686, 3.214, 0.71], [0.117, 1.553, 2.197], [1.291, 1.794, 1.066], [1.791, 0.595, -0.311], [1.562, -1.66, -1.574], [-0.252, -2.556, 0.728], [0.53, -3.718, -0.206]]}